Electron affinities of radicals (calculated, gas phase, 298.15 K, ±0.02 eV):

radical: anion | electron affinity (eV)
N#C[CH]C=CC(=O)CCO: N#C[CH-]C=CC(=O)CCO | 2.935
N#CCC=CC(=O)[CH]CO: N#CCC=CC(=O)[CH-]CO | 2.717
N#C[CH]C=CC(=O)CF: N#C[CH-]C=CC(=O)CF | 2.843
N#CCC=CC(=O)[CH]F: N#CCC=CC(=O)[CH-]F | 2.365
N#C[CH]C=CC(=O)CN: N#C[CH-]C=CC(=O)CN | 2.736
N#CCC=CC(=O)[CH]N: N#CCC=CC(=O)[CH-]N | 1.720
N#CCC=CC(=O)C[NH]: N#CCC=CC(=O)C[NH-] | 1.750
[NH]C(=O)CC(=O)C=CCBr: [NH-]C(=O)CC(=O)C=CCBr | 3.395
NC(=O)[CH]C(=O)C=CCBr: NC(=O)[CH-]C(=O)C=CCBr | 3.159
[NH]C(=O)CC(=O)C=CCC(F)(F)F: [NH-]C(=O)CC(=O)C=CCC(F)(F)F | 3.434
NC(=O)[CH]C(=O)C=CCC(F)(F)F: NC(=O)[CH-]C(=O)C=CCC(F)(F)F | 3.089
[NH]C(=O)CC(=O)C=CCC=O: [NH-]C(=O)CC(=O)C=CCC=O | 3.381
NC(=O)[CH]C(=O)C=CCC=O: NC(=O)[CH-]C(=O)C=CCC=O | 3.132
NC(=O)CC(=O)C=C[CH]C=O: NC(=O)CC(=O)C=C[CH-]C=O | 3.045
[NH]C(=O)CC(=O)C=CCO: [NH-]C(=O)CC(=O)C=CCO | 3.304
NC(=O)[CH]C(=O)C=CCO: NC(=O)[CH-]C(=O)C=CCO | 3.259
NC(=O)CC(=O)C=CC[O]: NC(=O)CC(=O)C=CC[O-] | 2.656
[NH]C(=O)CC(=O)C=CC[N+](=O)[O-]: [NH-]C(=O)CC(=O)C=CC[N+](=O)[O-] | 3.571
NC(=O)[CH]C(=O)C=CC[N+](=O)[O-]: NC(=O)[CH-]C(=O)C=CC[N+](=O)[O-] | 3.383
[NH]C(=O)CC=CC(=O)CC(=O)O: [NH-]C(=O)CC=CC(=O)CC(=O)O | 3.869
NC(=O)[CH]C=CC(=O)CC(=O)O: NC(=O)[CH-]C=CC(=O)CC(=O)O | 3.193
NC(=O)CC=CC(=O)[CH]C(=O)O: NC(=O)CC=CC(=O)[CH-]C(=O)O | 3.636
NC(=O)CC=CC(=O)CC([O])=O: NC(=O)CC=CC(=O)CC(=O)[O-] | 4.411
[NH]C(=O)CC=CC(=O)CC(F)(F)F: [NH-]C(=O)CC=CC(=O)CC(F)(F)F | 3.508
NC(=O)[CH]C=CC(=O)CC(F)(F)F: NC(=O)[CH-]C=CC(=O)CC(F)(F)F | 2.761
NC(=O)CC=CC(=O)[CH]C(F)(F)F: NC(=O)CC=CC(=O)[CH-]C(F)(F)F | 3.428
[NH]C(=O)CC=CC(=O)CC1CC1: [NH-]C(=O)CC=CC(=O)CC1CC1 | 3.316
NC(=O)[CH]C=CC(=O)CC1CC1: NC(=O)[CH-]C=CC(=O)CC1CC1 | 2.484
NC(=O)CC=CC(=O)[CH]C1CC1: NC(=O)CC=CC(=O)[CH-]C1CC1 | 2.408
[NH]C(=O)CC=CC(=O)CCO: [NH-]C(=O)CC=CC(=O)CCO | 3.420
NC(=O)[CH]C=CC(=O)CCO: NC(=O)[CH-]C=CC(=O)CCO | 2.690
NC(=O)CC=CC(=O)[CH]CO: NC(=O)CC=CC(=O)[CH-]CO | 2.917
NC(=O)CC=CC(=O)CC[O]: NC(=O)CC=CC(=O)CC[O-] | 2.710